## Conformers, computed (gas phase, atoms numbered as in the SMILES, hydrogens last, ±0.4 kJ/mol)

### C=CCC[C@@H](CO)c1ccccc1

{"conformer": "1", "shape": "C1-C2-C3-C4 121°; C2-C3-C4-C5 -62°; C3-C4-C5-C6 177°; C4-C5-C6-O7 -175°; C5-C6-O7-H24 -56°", "delta_e_kj_per_mol": 0.0}
{"conformer": "2", "shape": "C1-C2-C3-C4 116°; C2-C3-C4-C5 -62°; C3-C4-C5-C6 177°; C4-C5-C6-O7 64°; C5-C6-O7-H24 66°", "delta_e_kj_per_mol": 2.2}
{"conformer": "3", "shape": "C1-C2-C3-C4 120°; C2-C3-C4-C5 -64°; C3-C4-C5-C6 175°; C4-C5-C6-O7 -60°; C5-C6-O7-H24 -68°", "delta_e_kj_per_mol": 4.6}
{"conformer": "4", "shape": "C1-C2-C3-C4 120°; C2-C3-C4-C5 175°; C3-C4-C5-C6 69°; C4-C5-C6-O7 -177°; C5-C6-O7-H24 -55°", "delta_e_kj_per_mol": 6.7}
{"conformer": "5", "shape": "C1-C2-C3-C4 -118°; C2-C3-C4-C5 -177°; C3-C4-C5-C6 174°; C4-C5-C6-O7 -60°; C5-C6-O7-H24 -70°", "delta_e_kj_per_mol": 7.6}

### C=CCC[C@@H](CO)c1ccco1

{"conformer": "1", "shape": "C1-C2-C3-C4 -122°; C2-C3-C4-C5 59°; C3-C4-C5-C6 57°; C4-C5-C6-O7 51°; C5-C6-O7-H23 56°", "delta_e_kj_per_mol": 0.0}
{"conformer": "2", "shape": "C1-C2-C3-C4 121°; C2-C3-C4-C5 -63°; C3-C4-C5-C6 176°; C4-C5-C6-O7 -63°; C5-C6-O7-H23 177°", "delta_e_kj_per_mol": 1.4}
{"conformer": "3", "shape": "C1-C2-C3-C4 -2°; C2-C3-C4-C5 180°; C3-C4-C5-C6 174°; C4-C5-C6-O7 56°; C5-C6-O7-H23 53°", "delta_e_kj_per_mol": 2.1}
{"conformer": "4", "shape": "C1-C2-C3-C4 119°; C2-C3-C4-C5 171°; C3-C4-C5-C6 64°; C4-C5-C6-O7 -176°; C5-C6-O7-H23 -53°", "delta_e_kj_per_mol": 3.3}
{"conformer": "5", "shape": "C1-C2-C3-C4 15°; C2-C3-C4-C5 66°; C3-C4-C5-C6 55°; C4-C5-C6-O7 50°; C5-C6-O7-H23 57°", "delta_e_kj_per_mol": 5.2}

### CC#C[C@@H](C)CO

{"conformer": "1", "shape": "C3-C4-C6-O7 58°; C4-C6-O7-H17 -54°", "delta_e_kj_per_mol": 0.0}
{"conformer": "2", "shape": "C3-C4-C6-O7 174°; C4-C6-O7-H17 73°", "delta_e_kj_per_mol": 6.2}
{"conformer": "3", "shape": "C3-C4-C6-O7 58°; C4-C6-O7-H17 57°", "delta_e_kj_per_mol": 11.0}
{"conformer": "4", "shape": "C3-C4-C6-O7 66°; C4-C6-O7-H17 -171°", "delta_e_kj_per_mol": 11.5}
{"conformer": "5", "shape": "C3-C4-C6-O7 -63°; C4-C6-O7-H17 -66°", "delta_e_kj_per_mol": 11.8}

### CC#C[C@@H](CN)CO

{"conformer": "1", "shape": "C3-C4-C5-N6 -177°; C4-C5-N6-H15 73°; C3-C4-C7-O8 169°; C4-C7-O8-H19 48°; hydrogen bond O8-H···N6 1.98 Å", "delta_e_kj_per_mol": 0.0}
{"conformer": "2", "shape": "C3-C4-C5-N6 61°; C4-C5-N6-H15 176°; C3-C4-C7-O8 -59°; C4-C7-O8-H19 -42°; hydrogen bond O8-H···N6 1.98 Å", "delta_e_kj_per_mol": 1.1}
{"conformer": "3", "shape": "C3-C4-C5-N6 75°; C4-C5-N6-H15 -178°; C3-C4-C7-O8 -167°; C4-C7-O8-H19 73°", "delta_e_kj_per_mol": 4.1}
{"conformer": "4", "shape": "C3-C4-C5-N6 -58°; C4-C5-N6-H15 58°; C3-C4-C7-O8 -58°; C4-C7-O8-H19 56°", "delta_e_kj_per_mol": 6.9}
{"conformer": "5", "shape": "C3-C4-C5-N6 -174°; C4-C5-N6-H15 -172°; C3-C4-C7-O8 59°; C4-C7-O8-H19 -55°", "delta_e_kj_per_mol": 9.1}

### CC#C[C@@H](CO)CC#N

{"conformer": "1", "shape": "C3-C4-C5-O6 59°; C4-C5-O6-H16 -61°; C3-C4-C7-C8 173°", "delta_e_kj_per_mol": 0.0}
{"conformer": "2", "shape": "C3-C4-C5-O6 60°; C4-C5-O6-H16 -60°; C3-C4-C7-C8 60°", "delta_e_kj_per_mol": 2.0}
{"conformer": "3", "shape": "C3-C4-C5-O6 -177°; C4-C5-O6-H16 -171°; C3-C4-C7-C8 -63°", "delta_e_kj_per_mol": 2.3}
{"conformer": "4", "shape": "C3-C4-C5-O6 -58°; C4-C5-O6-H16 57°; C3-C4-C7-C8 176°", "delta_e_kj_per_mol": 3.5}
{"conformer": "5", "shape": "C3-C4-C5-O6 -178°; C4-C5-O6-H16 77°; C3-C4-C7-C8 65°", "delta_e_kj_per_mol": 5.8}

### CC#C[C@@H](CO)CCC(C)=O

{"conformer": "1", "shape": "C3-C4-C5-O6 -176°; C4-C5-O6-H18 -79°; C3-C4-C7-C8 -58°; C4-C7-C8-C9 -85°; C7-C8-C9-C10 170°; hydrogen bond O6-H···O11 1.95 Å", "delta_e_kj_per_mol": 0.0}
{"conformer": "2", "shape": "C3-C4-C5-O6 52°; C4-C5-O6-H18 -56°; C3-C4-C7-C8 -66°; C4-C7-C8-C9 -83°; C7-C8-C9-C10 160°", "delta_e_kj_per_mol": 8.0}
{"conformer": "3", "shape": "C3-C4-C5-O6 64°; C4-C5-O6-H18 77°; C3-C4-C7-C8 171°; C4-C7-C8-C9 86°; C7-C8-C9-C10 -172°; hydrogen bond O6-H···O11 1.95 Å", "delta_e_kj_per_mol": 10.5}
{"conformer": "4", "shape": "C3-C4-C5-O6 -59°; C4-C5-O6-H18 56°; C3-C4-C7-C8 53°; C4-C7-C8-C9 -85°; C7-C8-C9-C10 145°", "delta_e_kj_per_mol": 10.9}
{"conformer": "5", "shape": "C3-C4-C5-O6 -174°; C4-C5-O6-H18 -75°; C3-C4-C7-C8 60°; C4-C7-C8-C9 179°; C7-C8-C9-C10 -180°", "delta_e_kj_per_mol": 13.9}